# Geometry (calculated, isolated molecules, Å, at the energy minimum)

## N[C@@H](O)CCC(=O)O, C4H9NO3

Rotational constants (GHz): 4.440, 1.159, 1.070

17
N[C@@H](O)CCC(=O)O
N -0.7292 -1.8875 1.6484
C -0.8705 -0.7135 0.8265
O -0.5938 0.5122 1.4915
C -0.0245 -0.8834 -0.4269
C -0.0269 0.3436 -1.3241
C 0.9402 1.4082 -0.8868
O 1.7416 1.3182 0.0113
O 0.8399 2.5110 -1.6482
H 0.2378 -2.0101 1.9222
H -1.2690 -1.7773 2.4962
H -1.9227 -0.6330 0.5499
H 0.3592 0.6519 1.4831
H 1.0025 -1.1165 -0.1343
H -0.4063 -1.7439 -0.9727
H 0.2482 0.0824 -2.3473
H -1.0161 0.7991 -1.3810
H 1.4896 3.1388 -1.3079

## O=C(NCOC(=O)c1cccnn1)Nc1cccc2cnccc12, C16H13N5O3

Rotational constants (GHz): 0.336, 0.183, 0.125

37
O=C(NCOC(=O)c1cccnn1)Nc1cccc2cnccc12
O -0.0138 -1.6409 -3.2731
C -0.4725 -0.7204 -2.6329
N -0.5185 0.5645 -3.1516
C -1.1606 1.6698 -2.5549
O -0.5468 2.0707 -1.2991
C 0.6171 2.7159 -1.4190
O 1.0986 3.0679 -2.4663
C 1.2765 2.9657 -0.0985
C 2.4338 3.7429 -0.0613
C 3.0067 3.9302 1.1754
C 2.3830 3.3220 2.2635
N 1.2801 2.5811 2.1677
N 0.7227 2.4057 0.9738
N -0.9941 -0.8176 -1.3611
C -1.0356 -2.0072 -0.6120
C -1.2766 -3.2289 -1.1948
C -1.3478 -4.3968 -0.4074
C -1.1896 -4.3400 0.9518
C -0.9370 -3.0952 1.5710
C -0.7474 -2.9863 2.9723
N -0.4823 -1.8699 3.6080
C -0.3846 -0.7434 2.8519
C -0.5579 -0.7133 1.4924
C -0.8475 -1.9136 0.7987
H 0.0966 0.7165 -3.9304
H -2.1763 1.4288 -2.2568
H -1.1438 2.5092 -3.2409
H 2.8334 4.1586 -0.9738
H 3.9035 4.5158 1.3099
H 2.7758 3.4199 3.2653
H -1.0047 0.0324 -0.8227
H -1.4005 -3.2911 -2.2637
H -1.5362 -5.3422 -0.8956
H -1.2486 -5.2322 1.5603
H -0.8205 -3.8858 3.5750
H -0.1454 0.1671 3.3842
H -0.4393 0.2399 0.9948

## CN(C)[C@@H]1C[C@@H](C(=O)N[C@@H]2CCCc3n[nH]nc32)CO1, C13H21N5O2

Rotational constants (GHz): 0.851, 0.134, 0.125

41
CN(C)[C@@H]1C[C@@H](C(=O)N[C@@H]2CCCc3n[nH]nc32)CO1
C 3.0645 -0.7265 3.0100
N 2.8200 -2.1577 2.9392
C 2.9604 -2.7617 4.2563
C 1.5694 -2.5071 2.3320
C 1.3974 -1.9927 0.8959
C 0.3575 -0.8803 1.0082
C -0.4738 -0.7125 -0.2439
O -0.9816 -1.6605 -0.8222
N -0.6342 0.5650 -0.6715
C -1.5497 0.8750 -1.7521
C -0.9734 0.5750 -3.1401
C -1.9143 1.0814 -4.2354
C -2.0048 2.6126 -4.2555
C -2.1366 3.1046 -2.8548
N -2.4338 4.3426 -2.4609
N -2.3749 4.2575 -1.1396
N -2.0691 3.0734 -0.6297
C -1.9157 2.3195 -1.7172
C -0.4802 -1.4022 2.1756
O 0.4529 -1.9710 3.0740
H 3.0549 -0.2895 2.0133
H 2.3283 -0.2041 3.6329
H 4.0534 -0.5636 3.4345
H 3.9749 -2.5987 4.6169
H 2.7889 -3.8344 4.1830
H 2.2568 -2.3454 4.9863
H 1.4983 -3.5956 2.3679
H 0.9848 -2.7801 0.2674
H 2.3444 -1.6701 0.4714
H 0.8247 0.0642 1.2910
H -0.3300 1.3200 -0.0817
H -2.4420 0.2561 -1.6178
H -0.0005 1.0670 -3.2251
H -0.8164 -0.4983 -3.2250
H -1.5802 0.7223 -5.2077
H -2.9095 0.6611 -4.0683
H -2.8436 2.9498 -4.8629
H -1.0993 3.0316 -4.6996
H -2.5572 5.0512 -0.5535
H -1.0278 -0.6230 2.7027
H -1.1830 -2.1550 1.8061

## CN(C)[C@@H]1C[C@@H](C(=O)N[C@H]2CCCc3n[nH]nc32)CO1, C13H21N5O2

Rotational constants (GHz): 0.523, 0.216, 0.193

41
CN(C)[C@@H]1C[C@@H](C(=O)N[C@H]2CCCc3n[nH]nc32)CO1
C -0.0407 -0.0867 3.8896
N -1.2752 0.2080 3.1746
C -2.3469 -0.6408 3.6730
C -1.0858 0.1452 1.7556
C -2.2493 0.7218 0.9392
C -2.4699 -0.2864 -0.1976
C -1.6568 0.0753 -1.4296
O -2.1729 0.5808 -2.4148
N -0.3243 -0.1649 -1.3459
C 0.5468 0.0541 -2.4927
C 0.8937 1.5399 -2.6678
C 1.9211 2.0215 -1.6438
C 3.2792 1.3429 -1.8495
C 3.0516 -0.1228 -1.9871
N 3.9545 -1.0939 -1.8462
N 3.2410 -2.1914 -2.0607
N 1.9563 -2.0303 -2.3283
C 1.8150 -0.7039 -2.2904
C -2.0180 -1.5767 0.4756
O -0.8847 -1.2043 1.2568
H 0.7491 0.5760 3.5404
H -0.1918 0.0912 4.9529
H 0.2845 -1.1251 3.7521
H -2.4740 -0.4520 4.7372
H -3.2879 -0.4102 3.1792
H -2.1288 -1.7067 3.5340
H -0.1572 0.6750 1.5422
H -3.1425 0.7979 1.5544
H -2.0137 1.7194 0.5760
H -3.5080 -0.3200 -0.5185
H 0.0189 -0.6814 -0.5500
H 0.0194 -0.2964 -3.3804
H 1.2918 1.6824 -3.6762
H -0.0305 2.1110 -2.6014
H 1.5537 1.8008 -0.6378
H 2.0335 3.1030 -1.7106
H 3.7500 1.7278 -2.7570
H 3.9584 1.5478 -1.0231
H 3.6564 -3.1036 -2.0156
H -1.7030 -2.3510 -0.2216
H -2.8129 -1.9733 1.1136

## O=C[C@@H](Cc1ccc([N+](=O)[O-])cc1)[C@@H]1CO1, C11H11NO4

Rotational constants (GHz): 1.198, 0.249, 0.231

27
O=C[C@@H](Cc1ccc([N+](=O)[O-])cc1)[C@@H]1CO1
O -4.2673 0.5046 -0.5385
C -3.4591 -0.1147 -1.1860
C -1.9814 -0.1714 -0.8626
C -1.6471 0.6052 0.4105
C -0.1627 0.7013 0.6261
C 0.5980 1.5961 -0.1305
C 1.9758 1.6657 0.0129
C 2.5865 0.8239 0.9302
N 4.0445 0.8843 1.0875
O 4.6566 1.6781 0.3884
O 4.5571 0.1354 1.9060
C 1.8660 -0.0699 1.7050
C 0.4874 -0.1233 1.5437
C -1.5579 -1.6173 -0.7835
C -0.2842 -2.0700 -1.3350
O -1.5127 -2.3154 -2.0282
H -3.7632 -0.6965 -2.0720
H -1.4589 0.2633 -1.7226
H -2.0878 1.5988 0.3361
H -2.1232 0.1187 1.2629
H 0.1052 2.2507 -0.8376
H 2.5746 2.3532 -0.5631
H 2.3813 -0.7010 2.4115
H -0.0902 -0.8157 2.1415
H -1.9977 -2.1904 0.0282
H 0.3677 -1.3418 -1.8012
H 0.1927 -2.9521 -0.9297

## O=C[C@@H](Cc1ccc([N+](=O)[O-])cc1)[C@H]1CO1, C11H11NO4

Rotational constants (GHz): 0.998, 0.286, 0.245

27
O=C[C@@H](Cc1ccc([N+](=O)[O-])cc1)[C@H]1CO1
O -1.4111 -2.7414 -0.6898
C -0.2586 -2.5880 -1.0100
C 0.2907 -1.3381 -1.6621
C -0.6887 -0.1569 -1.6357
C -0.8050 0.5061 -0.2880
C 0.0740 1.5357 0.0588
C 0.0038 2.1478 1.3022
C -0.9643 1.7158 2.1952
N -1.0486 2.3566 3.5129
O -0.2591 3.2576 3.7567
O -1.9021 1.9506 4.2878
C -1.8571 0.7028 1.8842
C -1.7698 0.1005 0.6360
C 1.6393 -1.0011 -1.0819
C 2.8800 -1.4626 -1.7035
O 2.4319 -0.1139 -1.8705
H 0.4765 -3.3995 -0.8602
H 0.4618 -1.6159 -2.7096
H -1.6654 -0.5149 -1.9583
H -0.3391 0.5750 -2.3632
H 0.8246 1.8569 -0.6518
H 0.6755 2.9430 1.5842
H -2.5976 0.4020 2.6081
H -2.4498 -0.6978 0.3760
H 1.6591 -0.7745 -0.0210
H 3.7701 -1.5739 -1.0992
H 2.8288 -2.0718 -2.5973